**Binding of pairs of molecules, calculated (gas phase, best geometry found, against the relaxed molecules far apart, ±0.1 kcal/mol)**

| pair | binding energy (kcal/mol) | closest contact |
| --- | --- | --- |
| CS(C)=O with CC(C)C | 2.9 | O···H 2.60 Å |
| OB(O)CF with F | 9.3 | O···H 1.72 Å |
| c1cc[nH+]cc1 with Cc1ccccc1 | 16.4 | H···C 2.23 Å |
| N=CCN with N | 5.0 | H···H 2.22 Å |
| O with S=C=S | 1.6 | O···S 3.14 Å |
| ClC(Cl)Cl with Oc1ccccc1 | 5.8 | H···C 2.59 Å |
| CC(C)C#[N+][O-] with c1cc[nH]c1 | 8.7 | O···H 2.12 Å |
| O/N=C/C(F)F with N#Cc1ccccc1 | 7.5 | H···N 1.90 Å |

24
CS(C)=O and CC(C)C, binding energy 2.9 kcal/mol
C -1.156 -2.109 -0.451
S 0.056 -1.534 -1.643
C 0.540 -3.158 -2.232
O 1.204 -1.011 -0.861
H -1.545 -1.229 0.056
H -1.959 -2.630 -0.970
H -0.657 -2.762 0.264
H 0.903 -3.741 -1.387
H 1.339 -3.007 -2.953
H -0.310 -3.642 -2.711
C 1.378 2.440 0.727
C -0.038 2.082 1.159
C -0.031 0.802 1.986
C -0.939 1.931 -0.061
H 1.795 1.631 0.124
H 2.029 2.590 1.589
H 1.391 3.352 0.130
H -0.432 2.893 1.778
H 0.391 -0.016 1.401
H -1.041 0.526 2.295
H 0.574 0.918 2.886
H -1.010 2.865 -0.619
H -0.530 1.174 -0.732
H -1.950 1.633 0.225

11
OB(O)CF and F, binding energy 9.3 kcal/mol
O 1.362 0.649 0.208
B 0.242 -0.073 0.034
O -0.974 0.543 -0.138
C 0.305 -1.650 0.026
F -0.993 -2.158 -0.168
H 1.207 1.601 0.199
H -1.684 -0.095 -0.247
H 0.932 -2.034 -0.778
H 0.681 -2.054 0.965
F -0.279 3.021 -0.007
H -0.798 2.248 -0.095